**Computed enthalpies of homolysis (isolated molecules, 298.15 K, some bonds left out, ±1.9 kJ/mol)**

COCC(=O)NCBr

| bond | radicals formed | enthalpy of homolysis (kJ/mol) |
| --- | --- | --- |
| C-Br | [CH2]NC(=O)COC + [Br] | 268.4 |
| C-O | C[O] + [CH2]C(=O)NCBr | 346.1 |
| C-O | [CH3] + [O]CC(=O)NCBr | 352.5 |
| C-C | [CH2]OC + O=[C]NCBr | 363.7 |
| C-H | CO[CH]C(=O)NCBr + [H] | 369.9 |
| C-H | COCC(=O)N[CH]Br + [H] | 400.5 |
| C-H | [CH2]OCC(=O)NCBr + [H] | 407.6 |
| C-N | COC[C]=O + [NH]CBr | 413.8 |
| C-N | COCC([NH])=O + [CH2]Br | 415.7 |
| N-H | COCC(=O)[N]CBr + [H] | 468.7 |

COC(=O)NC(=O)O

| bond | radicals formed | enthalpy of homolysis (kJ/mol) |
| --- | --- | --- |
| C-O | [CH3] + [O]C(=O)NC(=O)O | 388.6 |
| C-H | [CH2]OC(=O)NC(=O)O + [H] | 421.2 |
| C-O | C[O] + O=[C]NC(=O)O | 435.1 |
| C-N | COC([NH])=O + O=[C]O | 450.1 |
| C-N | CO[C]=O + [NH]C(=O)O | 454.5 |
| C-O | COC(=O)N[C]=O + [OH] | 471.2 |
| O-H | COC(=O)NC([O])=O + [H] | 478.8 |
| N-H | COC(=O)[N]C(=O)O + [H] | 497.4 |

CCCCON=O

| bond | radicals formed | enthalpy of homolysis (kJ/mol) |
| --- | --- | --- |
| N-O | CCCC[O] + [N]=O | 174.5 |
| C-O | [CH2]CCC + [O]N=O | 252.8 |
| C-C | [CH2]CC + [CH2]ON=O | 368.2 |
| C-C | [CH3] + [CH2]CCON=O | 375.9 |
| C-C | [CH2]C + [CH2]CON=O | 376.0 |
| C-H | C[CH]CCON=O + [H] | 413.7 |
| C-H | CC[CH]CON=O + [H] | 417.2 |
| C-H | [CH2]CCCON=O + [H] | 425.3 |

C=C(C)CCO[N+](=O)[O-]

| bond | radicals formed | enthalpy of homolysis (kJ/mol) |
| --- | --- | --- |
| N-O | C=C(C)CC[O] + O=[N+][O-] | 174.2 |
| C-C | [CH2]C(=C)C + [CH2]O[N+](=O)[O-] | 322.4 |
| C-O | [CH2]CC(=C)C + [O][N+](=O)[O-] | 348.8 |
| C-H | C=C(C)[CH]CO[N+](=O)[O-] + [H] | 366.9 |
| C-H | [CH2]C(=C)CCO[N+](=O)[O-] + [H] | 370.7 |
| C-C | C=[C]C + [CH2]CO[N+](=O)[O-] | 414.6 |
| C-C | C=[C]CCO[N+](=O)[O-] + [CH3] | 418.5 |
| C-H | [CH]=C(C)CCO[N+](=O)[O-] + [H] | 470.3 |